Bonds broken and formed, calculated (gas phase, 298.15 K, bond dissociation enthalpies in kcal/mol, from a machine-learned potential, ±0.5 kcal/mol):

Nc1coc(S)n1 + CCl (chloromethane) → C (methane) + Nc1nc(S)oc1Cl: ΔH -1.6 kcal/mol
  broken: H-C in Nc1coc(S)n1 114.0, C-Cl in CCl (chloromethane) 83.6
  formed: H-C in C (methane) 104.7, C-Cl in Nc1nc(S)oc1Cl 94.5